## Computed electron affinities of radicals (gas phase, 298.15 K, machine-learned potential, ±0.02 eV)

radical: anion | electron affinity (eV)
[CH2]C(=O)NCN(C)C=O: [CH2-]C(=O)NCN(C)C=O | 1.887
COCS[CH]C(C)=O: COCS[CH-]C(C)=O | 1.939
[CH2]C(=O)C(C)=NC: [CH2-]C(=O)C(C)=NC | 2.035
C#CCC([O])=CC#CC: C#CCC([O-])=CC#CC | 2.082
[CH2]C(=O)CSCOC: [CH2-]C(=O)CSCOC | 2.188
CC(C)(C)CC(O)C[O]: CC(C)(C)CC(O)C[O-] | 2.483
CC(C)(C)CC([O])CO: CC(C)(C)CC([O-])CO | 2.652
C#CCN(C=O)C[O]: C#CCN(C=O)C[O-] | 2.842
CC(=O)[N]CN(C)C=O: CC(=O)[N-]CN(C)C=O | 3.196
[C]#CCC(O)=CC#CC: [C-]#CCC(O)=CC#CC | 3.516
[C]#CCN(C=O)CO: [C-]#CCN(C=O)CO | 3.803